# Bond dissociation enthalpies of O=C(O)N1C(C(F)F)CC2CCCC21, computed (isolated molecules, 298.15 K, machine-learned potential, ±0.6 kcal/mol)

| bond | radicals formed | bond dissociation enthalpy (kcal/mol) |
| --- | --- | --- |
| C-C | O=C(O)N1[CH]CC2CCCC21 + F[CH]F | 88.9 |
| C-H | O=C(O)N1[C](C(F)F)CC2CCCC21 + [H] | 94.9 |
| C-H | O=C(O)N1[C]2CCCC2CC1C(F)F + [H] | 96.2 |
| C-H | O=C(O)N1C(C(F)F)CC2C[CH]CC21 + [H] | 97.7 |
| C-H | O=C(O)N1C2[CH]CCC2CC1C(F)F + [H] | 97.9 |
| C-N | O=[C]O + FC(F)C1CC2CCCC2[N]1 | 97.9 |
| C-H | O=C(O)N1C(C(F)F)[CH]C2CCCC21 + [H] | 98.6 |
| C-H | O=C(O)N1C(C(F)F)CC2[CH]CCC21 + [H] | 98.7 |
| C-H | O=C(O)N1C2CCC[C]2CC1C(F)F + [H] | 99.5 |
| C-H | O=C(O)N1C([C](F)F)CC2CCCC21 + [H] | 103.2 |
| C-O | O=[C]N1C(C(F)F)CC2CCCC21 + [OH] | 109.3 |
| O-H | [O]C(=O)N1C(C(F)F)CC2CCCC21 + [H] | 109.7 |
| C-F | O=C(O)N1C([CH]F)CC2CCCC21 + [F] | 122.5 |